Conformers (computed, gas phase, atoms numbered as in the SMILES, hydrogens last, ±0.1 kcal/mol)

C=C(/C=C/C(=O)OC)C(N)=O:

{"conformer": "1", "shape": "C1-C2-C3-C4 -178°; C3-C4-C5-O6 -1°; C4-C5-O7-C8 -180°; C1-C2-C9-N10 -40°; C2-C9-N10-H19 -18°", "energy_above_the_lowest_kcal_per_mol": 0.00}
{"conformer": "2", "shape": "C1-C2-C3-C4 164°; C3-C4-C5-O6 -2°; C4-C5-O7-C8 -180°; C1-C2-C9-N10 148°; C2-C9-N10-H19 -169°", "energy_above_the_lowest_kcal_per_mol": 0.62}
{"conformer": "3", "shape": "C1-C2-C3-C4 -40°; C3-C4-C5-O6 3°; C4-C5-O7-C8 -180°; C1-C2-C9-N10 172°; C2-C9-N10-H19 -14°", "energy_above_the_lowest_kcal_per_mol": 1.17}
{"conformer": "4", "shape": "C1-C2-C3-C4 164°; C3-C4-C5-O6 179°; C4-C5-O7-C8 179°; C1-C2-C9-N10 148°; C2-C9-N10-H19 -13°", "energy_above_the_lowest_kcal_per_mol": 1.41}
{"conformer": "5", "shape": "C1-C2-C3-C4 -32°; C3-C4-C5-O6 -2°; C4-C5-O7-C8 -180°; C1-C2-C9-N10 33°; C2-C9-N10-H19 173°", "energy_above_the_lowest_kcal_per_mol": 1.76}

C=C(/C=C\C(=O)OC)C(N)=O:

{"conformer": "1", "shape": "C1-C2-C3-C4 153°; C3-C4-C5-O6 -26°; C4-C5-O7-C8 -179°; C1-C2-C9-N10 -42°; C2-C9-N10-H19 -171°", "energy_above_the_lowest_kcal_per_mol": 0.00}
{"conformer": "2", "shape": "C1-C2-C3-C4 -145°; C3-C4-C5-O6 -145°; C4-C5-O7-C8 -174°; C1-C2-C9-N10 -150°; C2-C9-N10-H19 5°", "energy_above_the_lowest_kcal_per_mol": 0.50}
{"conformer": "3", "shape": "C1-C2-C3-C4 86°; C3-C4-C5-O6 33°; C4-C5-O7-C8 -179°; C1-C2-C9-N10 -143°; C2-C9-N10-H19 27°; hydrogen bond N10-H···O6 2.07 Å", "energy_above_the_lowest_kcal_per_mol": 1.32}
{"conformer": "4", "shape": "C1-C2-C3-C4 -160°; C3-C4-C5-O6 -145°; C4-C5-O7-C8 -174°; C1-C2-C9-N10 41°; C2-C9-N10-H19 176°", "energy_above_the_lowest_kcal_per_mol": 1.46}